Enthalpies of isomers, computed (isolated molecules, 298.15 K, ±0.2 kcal/mol):

C8H15NO3S2

isomer: relative enthalpy (kcal/mol)
- CO[C@@H]1CC[C@@H]2S[C@H](SCN)O[C@@H]2O1: 0.0
- CO[C@@H]1CC[C@@H]2S[C@@H](SCN)O[C@@H]2O1: 1.4
- CO[C@@H]1CC[C@@H]2S[C@H](SCN)O[C@H]2O1: 2.1
- CO[C@@H]1CC[C@@H]2S[C@@H](SCN)O[C@H]2O1: 2.4

C10H7F3N2O2

- O=[N+]([O-])/C=C/C=N/c1ccc(C(F)(F)F)cc1: 0.0
- O=[N+]([O-])/C=C\C=N\c1ccc(C(F)(F)F)cc1: 1.7
- O=[N+]([O-])/C=C/C=N\c1ccc(C(F)(F)F)cc1: 2.9
- O=[N+]([O-])/C=C\C=N/c1ccc(C(F)(F)F)cc1: 5.2

C4H6F3NO

- NCO/C=C/C(F)(F)F: 0.0
- NCO/C=C\C(F)(F)F: 3.2